**Torsional energies of CC(=O)[S@@](C)=O (calculated, isolated molecules, the rest relaxed at each angle, atoms numbered as in the SMILES, hydrogens last, machine-learned potential, ±0.4 kJ/mol)**

C1-C2-S4-C5 angle (degrees)	energy (kJ/mol)
-150	2.8
-120	0.0
-90	5.0
-60	16.4
-30	28.6
0	33.7
30	25.8
60	16.4
90	17.2
120	22.4
150	20.3
180	11.3